# Conformers, calculated (isolated molecules, atoms numbered as in the SMILES, hydrogens last, ±0.4 kJ/mol)

## C[Si](C)(C)[C@@H]1C[C@@](Cl)(S(C)(=O)=O)CCCS1

| conformer | shape | energy above the lowest (kJ/mol) |
| --- | --- | --- |
| 1 | C1-Si2-C5-C6 60°; C6-C7-S9-C10 -174° | 0.00 |
| 2 | C1-Si2-C5-C6 68°; C6-C7-S9-C10 -64° | 0.05 |
| 3 | C1-Si2-C5-C6 53°; C6-C7-S9-C10 -172° | 5.36 |
| 4 | C1-Si2-C5-C6 -63°; C6-C7-S9-C10 -67° | 6.36 |
| 5 | C1-Si2-C5-C6 75°; C6-C7-S9-C10 -57° | 9.37 |

## COc1ccc(CN(C=O)CC2CCC2)cc1

| conformer | shape | energy above the lowest (kJ/mol) |
| --- | --- | --- |
| 1 | C1-O2-C3-C4 180°; C5-C6-C7-N8 -59°; C6-C7-N8-C9 113°; C7-N8-C9-O10 180°; C7-N8-C11-C12 85° | 0.00 |
| 2 | C1-O2-C3-C4 180°; C5-C6-C7-N8 -62°; C6-C7-N8-C9 102°; C7-N8-C9-O10 2°; C7-N8-C11-C12 -75° | 0.47 |
| 3 | C1-O2-C3-C4 -180°; C5-C6-C7-N8 123°; C6-C7-N8-C9 122°; C7-N8-C9-O10 178°; C7-N8-C11-C12 -72° | 0.94 |
| 4 | C1-O2-C3-C4 180°; C5-C6-C7-N8 115°; C6-C7-N8-C9 106°; C7-N8-C9-O10 2°; C7-N8-C11-C12 -71° | 1.26 |
| 5 | C1-O2-C3-C4 -1°; C5-C6-C7-N8 125°; C6-C7-N8-C9 115°; C7-N8-C9-O10 178°; C7-N8-C11-C12 82° | 1.48 |

## carbamoylcyclopentane (NC(=O)C1CCCC1)

| conformer | shape | energy above the lowest (kJ/mol) |
| --- | --- | --- |
| 1 | H9-N1-C2-O3 -5°; N1-C2-C4-C5 151° | 0.00 |
| 2 | H9-N1-C2-O3 179°; N1-C2-C4-C5 -161° | 1.39 |
| 3 | H9-N1-C2-O3 171°; N1-C2-C4-C5 77° | 6.93 |